**Computed conformers (gas phase, atoms numbered as in the SMILES, hydrogens last, from a machine-learned potential, ±0.4 kJ/mol)**

C#CC/N=C(/CN)OC

conformer: shape | ΔE (kJ/mol)
1: C2-C3-N4-C5 -79°; N4-C5-C6-N7 -1°; C5-C6-N7-H15 -57°; N4-C5-O8-C9 177° | 0.0
2: C2-C3-N4-C5 -180°; N4-C5-C6-N7 0°; C5-C6-N7-H15 -56°; N4-C5-O8-C9 -180° | 0.2
3: C2-C3-N4-C5 -78°; N4-C5-C6-N7 106°; C5-C6-N7-H15 179°; N4-C5-O8-C9 174° | 2.4
4: C2-C3-N4-C5 -177°; N4-C5-C6-N7 -105°; C5-C6-N7-H15 65°; N4-C5-O8-C9 -177° | 2.4
5: C2-C3-N4-C5 -127°; N4-C5-C6-N7 2°; C5-C6-N7-H15 -51°; N4-C5-O8-C9 176° | 2.9

C#CC/N=C(/COC)OC

1: C2-C3-N4-C5 -79°; N4-C5-C6-O7 -114°; C5-C6-O7-C8 66°; N4-C5-O9-C10 -170° | 0.0
2: C2-C3-N4-C5 -75°; N4-C5-C6-O7 119°; C5-C6-O7-C8 -68°; N4-C5-O9-C10 165° | 1.1
3: C2-C3-N4-C5 -178°; N4-C5-C6-O7 115°; C5-C6-O7-C8 -69°; N4-C5-O9-C10 170° | 1.5

C#CC/N=C(\COC)OC

1: C2-C3-N4-C5 -104°; N4-C5-C6-O7 50°; C5-C6-O7-C8 65°; N4-C5-O9-C10 2° | 0.0
2: C2-C3-N4-C5 -81°; N4-C5-C6-O7 -65°; C5-C6-O7-C8 -65°; N4-C5-O9-C10 -1° | 0.3
3: C2-C3-N4-C5 -141°; N4-C5-C6-O7 -54°; C5-C6-O7-C8 -65°; N4-C5-O9-C10 -3° | 2.2
4: C2-C3-N4-C5 -83°; N4-C5-C6-O7 -70°; C5-C6-O7-C8 179°; N4-C5-O9-C10 0° | 2.7
5: C2-C3-N4-C5 -143°; N4-C5-C6-O7 -59°; C5-C6-O7-C8 178°; N4-C5-O9-C10 -1° | 5.1